Acidities of C#CCCOO (calculated, isolated molecules, 298.15 K, ±1.8 kJ/mol)

ion formed	atom	deprotonation enthalpy (kJ/mol)
C#CCCO[O-]	O	1524.0
[C-]#CCCOO	C	1539.7